Calculated conformers (isolated molecules, atoms numbered as in the SMILES, hydrogens last, from a machine-learned potential, ±0.1 kcal/mol)

FC(F)[C@H]1CC[C@@H]1Cc1ccccc1

conformer: shape | ΔE (kcal/mol)
1: F1-C2-C4-C5 67°; C6-C7-C8-C9 -166°; C7-C8-C9-C10 -73° | 0.00
2: F1-C2-C4-C5 -172°; C6-C7-C8-C9 -58°; C7-C8-C9-C10 -89° | 0.67
3: F1-C2-C4-C5 -53°; C6-C7-C8-C9 69°; C7-C8-C9-C10 81° | 0.96
4: F1-C2-C4-C5 -50°; C6-C7-C8-C9 -57°; C7-C8-C9-C10 -91° | 1.48
5: F1-C2-C4-C5 -48°; C6-C7-C8-C9 -171°; C7-C8-C9-C10 -76° | 1.53

FC(F)[C@H]1CC[C@H]1S

1: F1-C2-C4-C5 63°; C6-C7-S8-H16 173° | 0.00
2: F1-C2-C4-C5 -175°; C6-C7-S8-H16 -67° | 0.74
3: F1-C2-C4-C5 65°; C6-C7-S8-H16 54° | 0.75
4: F1-C2-C4-C5 76°; C6-C7-S8-H16 -79° | 1.94
5: F1-C2-C4-C5 -36°; C6-C7-S8-H16 168° | 2.29

16
FC(F)[C@H]1CC[C@H]1S conformer 1, 0.00 kcal/mol
F -0.38 2.65 -0.02
C -0.89 1.39 0.05
F -2.08 1.41 -0.60
C 0.04 0.43 -0.63
C 1.43 0.34 0.05
C 0.98 -0.95 0.76
C -0.17 -1.07 -0.26
S -1.72 -1.66 0.44
H -1.08 1.16 1.10
H 0.03 0.66 -1.70
H 2.21 0.15 -0.68
H 1.72 1.19 0.67
H 0.59 -0.74 1.76
H 1.67 -1.78 0.81
H 0.12 -1.70 -1.10
H -2.49 -1.48 -0.64

16
FC(F)[C@H]1CC[C@H]1S conformer 2, 0.74 kcal/mol
F -0.16 -2.52 0.82
C 0.63 -1.60 0.20
F 1.92 -1.94 0.46
C 0.36 -0.23 0.76
C 1.14 0.86 0.00
C -0.12 1.13 -0.85
C -0.94 0.44 0.25
S -2.33 -0.64 -0.20
H 0.46 -1.68 -0.87
H 0.48 -0.28 1.84
H 2.04 0.54 -0.51
H 1.39 1.70 0.65
H -0.37 2.16 -1.08
H -0.12 0.55 -1.77
H -1.28 1.16 0.99
H -3.09 0.34 -0.69

16
FC(F)[C@H]1CC[C@H]1S conformer 3, 0.75 kcal/mol
F 1.13 -1.66 1.73
C 0.14 -1.39 0.82
F -0.94 -2.11 1.21
C -0.16 0.08 0.83
C 1.05 0.91 0.34
C 0.43 0.95 -1.07
C -0.92 0.60 -0.41
S -2.16 -0.36 -1.30
H 0.48 -1.78 -0.14
H -0.58 0.32 1.80
H 1.07 1.89 0.81
H 2.03 0.45 0.45
H 0.79 0.13 -1.69
H 0.48 1.87 -1.63
H -1.44 1.51 -0.13
H -1.38 -1.39 -1.62

16
FC(F)[C@H]1CC[C@H]1S conformer 4, 1.94 kcal/mol
F -1.66 -2.12 1.16
C -1.21 -1.49 0.04
F -0.29 -2.31 -0.53
C -0.61 -0.17 0.42
C 0.79 -0.12 1.06
C 1.02 1.22 0.32
C -0.12 0.84 -0.65
S 0.46 0.03 -2.18
H -2.05 -1.41 -0.65
H -1.34 0.34 1.05
H 0.84 -0.12 2.15
H 1.43 -0.91 0.66
H 0.73 2.07 0.94
H 2.00 1.39 -0.12
H -0.83 1.61 -0.92
H 0.83 1.17 -2.77